Tautomers (calculated, gas phase, 298.15 K, from a machine-learned potential, ±0.02 eV):

tautomer A                        tautomer B                        ΔH (A to B) (eV)  ΔG (A to B) (eV)
C=C(O)OCSC=[N+]([O-])O            CC(=O)OCSC[N+](=O)[O-]            -1.625            -1.669
CC(=O)OCSC=[N+]([O-])O            CC(=O)OCSC[N+](=O)[O-]            -0.527            -0.520
C=C(O)OCSC[N+](=O)[O-]            CC(=O)OCSC[N+](=O)[O-]            -1.201            -1.236
C=C(O)OCSCc1ccc([N+](=O)[O-])cc1  CC(=O)OCSCc1ccc([N+](=O)[O-])cc1  -1.183            -1.203
C=C(O)OCSCc1ccncc1                CC(=O)OCSCc1ccncc1                -1.160            -1.179